Electron affinities of radicals (computed, isolated molecules, 298.15 K, from a machine-learned potential, ±0.5 kcal/mol):

{"radical": "[CH2]C(=O)OCNC(=O)NCS", "anion": "[CH2-]C(=O)OCNC(=O)NCS", "electron_affinity_kcal_per_mol": 58.4}
{"radical": "CC(=O)OC[N]C(=O)NCS", "anion": "CC(=O)OC[N-]C(=O)NCS", "electron_affinity_kcal_per_mol": 71.9}
{"radical": "CC(=O)OCNC(=O)[N]CS", "anion": "CC(=O)OCNC(=O)[N-]CS", "electron_affinity_kcal_per_mol": 70.6}
{"radical": "CC(=O)OCNC(=O)NC[S]", "anion": "CC(=O)OCNC(=O)NC[S-]", "electron_affinity_kcal_per_mol": 58.8}
{"radical": "O=C(C=Cc1nnoc1C(=O)[N]CCO)Sc1ccccc1", "anion": "O=C(C=Cc1nnoc1C(=O)[N-]CCO)Sc1ccccc1", "electron_affinity_kcal_per_mol": 94.3}
{"radical": "CC(C)c1ccnc([O])c1", "anion": "CC(C)c1ccnc([O-])c1", "electron_affinity_kcal_per_mol": 62.1}
{"radical": "[O]C(=O)C1CCCC(C=O)O1", "anion": "O=CC1CCCC(C(=O)[O-])O1", "electron_affinity_kcal_per_mol": 90.3}
{"radical": "[C]#CCC=CC=CC=C", "anion": "[C-]#CCC=CC=CC=C", "electron_affinity_kcal_per_mol": 71.1}
{"radical": "[NH]C(=O)C1CCC(=O)C(Cl)C1", "anion": "[NH-]C(=O)C1CCC(=O)C(Cl)C1", "electron_affinity_kcal_per_mol": 75.6}
{"radical": "NC(=O)[C]1CCC(=O)C(Cl)C1", "anion": "NC(=O)[C-]1CCC(=O)C(Cl)C1", "electron_affinity_kcal_per_mol": 44.5}
{"radical": "NC(=O)C1C[CH]C(=O)C(Cl)C1", "anion": "NC(=O)C1C[CH-]C(=O)C(Cl)C1", "electron_affinity_kcal_per_mol": 52.3}
{"radical": "NC(=O)C1CCC(=O)[C](Cl)C1", "anion": "NC(=O)C1CCC(=O)[C-](Cl)C1", "electron_affinity_kcal_per_mol": 50.1}